**Calculated electron affinities of radicals (isolated molecules, 298.15 K, machine-learned potential, ±0.02 eV)**

radical: anion, electron affinity (eV)
[CH2]C(=O)Nc1ccnc(S(C)(=O)=O)n1: [CH2-]C(=O)Nc1ccnc(S(C)(=O)=O)n1, 2.709
CC(=O)[N]c1ccnc(S(C)(=O)=O)n1: CC(=O)[N-]c1ccnc(S(C)(=O)=O)n1, 3.944
[CH2]S(=O)(=O)c1nccc(NC(C)=O)n1: [CH2-]S(=O)(=O)c1nccc(NC(C)=O)n1, 2.394
[CH2]C(=O)Nc1nccc(C(=O)O)n1: [CH2-]C(=O)Nc1nccc(C(=O)O)n1, 2.477
CC(=O)[N]c1nccc(C(=O)O)n1: CC(=O)[N-]c1nccc(C(=O)O)n1, 3.621
CC(=O)Nc1nccc(C([O])=O)n1: CC(=O)Nc1nccc(C(=O)[O-])n1, 4.146
[CH2]C(=O)Nc1nccc(C(C)C)n1: [CH2-]C(=O)Nc1nccc(C(C)C)n1, 1.977
CC(=O)[N]c1nccc(C(C)C)n1: CC(=O)[N-]c1nccc(C(C)C)n1, 3.026